A relaxed molecule: calculated positions (bohr); atoms in the order of the SMILES, hydrogens last

C[S@@](=O)CC(=S)OC[N+](=O)[O-]

Positions:
C1 3.312 0.797 4.422
S2 2.354 -2.254 3.311
O3 -0.346 -2.534 3.959
C4 2.569 -1.618 -0.115
C5 0.536 0.126 -0.962
S6 0.798 3.170 -1.243
O7 -1.583 -1.225 -1.375
C8 -3.786 0.076 -1.940
N9 -3.869 0.836 -4.693
O10 -5.692 2.123 -5.260
O11 -2.210 0.106 -6.096
H12 5.219 1.204 3.766
H13 3.277 0.668 6.472
H14 1.985 2.226 3.770
H15 4.437 -0.851 -0.477
H16 2.341 -3.463 -0.996
H17 -3.986 1.817 -0.877
H18 -5.356 -1.206 -1.662